## Effects of one substituent, computed (isolated molecules, 298.15 K, machine-learned potential, ±0.5 kcal/mol)

### Bond dissociation enthalpy

substituent: molecule, product, bond dissociation enthalpy (kcal/mol)
isopropyl: CC(C)NC(=O)NB(O)O, CC(C)NC(=O)[N]B(O)O + [H], 115.8
aminomethyl: NCNC(=O)NB(O)O, NCNC(=O)[N]B(O)O + [H], 116.0
H: NC(=O)NB(O)O, NC(=O)[N]B(O)O + [H], 116.3
trifluoromethyl: O=C(NB(O)O)NC(F)(F)F, O=C([N]B(O)O)NC(F)(F)F + [H], 118.5
methoxy: CONC(=O)NB(O)O, CONC(=O)[N]B(O)O + [H], 119.5
cyano: N#CNC(=O)NB(O)O, N#CNC(=O)[N]B(O)O + [H], 120.4
fluoro: O=C(NF)NB(O)O, O=C([N]B(O)O)NF + [H], 121.7

cyclobutyl: CC(CC1CCC1)OC(=O)CC=O, CC(CC1CCC1)O[C]=O + [CH2]C=O, 83.7
silyl: CC(C[SiH3])OC(=O)CC=O, CC(C[SiH3])O[C]=O + [CH2]C=O, 83.9
H: CC(C)OC(=O)CC=O, CC(C)O[C]=O + [CH2]C=O, 84.0
chloromethyl: CC(CCCl)OC(=O)CC=O, CC(CCCl)O[C]=O + [CH2]C=O, 84.0
allyl: C=CCCC(C)OC(=O)CC=O, C=CCCC(C)O[C]=O + [CH2]C=O, 84.5
ethynyl: C#CCC(C)OC(=O)CC=O, C#CCC(C)O[C]=O + [CH2]C=O, 84.5
dimethylamino: CC(CN(C)C)OC(=O)CC=O, CC(CN(C)C)O[C]=O + [CH2]C=O, 84.5
phenoxy: CC(COc1ccccc1)OC(=O)CC=O, CC(COc1ccccc1)O[C]=O + [CH2]C=O, 84.7

### Deprotonation enthalpy

substituent: molecule, product, deprotonation enthalpy (kcal/mol)
carboxy: C#Cc1cccc(NCC(=O)O)c1, C#Cc1cccc([N-]CC(=O)O)c1, 340.3
acetamido: C#Cc1cccc(NCNC(C)=O)c1, C#Cc1cccc([N-]CNC(C)=O)c1, 351.9
acetyl: C#Cc1cccc(NCC(C)=O)c1, C#Cc1cccc([N-]CC(C)=O)c1, 353.1
fluoro: C#Cc1cccc(NCF)c1, C#Cc1cccc([N-]CF)c1, 353.2
tert-butyl: C#Cc1cccc(NCC(C)(C)C)c1, C#Cc1cccc([N-]CC(C)(C)C)c1, 356.1
aminomethyl: C#Cc1cccc(NCCN)c1, C#Cc1cccc([N-]CCN)c1, 356.4
methoxy: C#Cc1cccc(NCOC)c1, C#Cc1cccc([N-]COC)c1, 356.5
amino: C#Cc1cccc(NCN)c1, C#Cc1cccc([N-]CN)c1, 357.1